**Bonds broken and formed, calculated (isolated molecules, 298.15 K, bond dissociation enthalpies in kcal/mol, ±0.6 kcal/mol)**

O=[N+]([O-])Oc1ccc(C(F)(F)F)cc1 + [H][H] (hydrogen) -> Oc1ccc(C(F)(F)F)cc1 + O=[NH+][O-]; broken O-N in O=[N+]([O-])Oc1ccc(C(F)(F)F)cc1 18.5, H-H in [H][H] (hydrogen) 104.1; formed O-H in Oc1ccc(C(F)(F)F)cc1 90.1, N-H in O=[NH+][O-] 70.4; ΔH 122.6 - 160.5 = -37.9 kcal/mol

CC(=O)ONC(=O)NCC#N + CCl (chloromethane) -> CONC(=O)NCC#N + CC(=O)Cl (acetyl chloride); broken O-C in CC(=O)ONC(=O)NCC#N 66.5, C-Cl in CCl (chloromethane) 83.6; formed O-C in CONC(=O)NCC#N 55.3, C-Cl in CC(=O)Cl (acetyl chloride) 84.2; ΔH 150.1 - 139.5 = 10.6 kcal/mol

CCCN(C)C(C)=O + BrBr (bromine) -> CC(=O)N(C)CBr + CCBr (bromoethane); broken C-C in CCCN(C)C(C)=O 80.7, Br-Br in BrBr (bromine) 46.0; formed C-Br in CC(=O)N(C)CBr 64.7, C-Br in CCBr (bromoethane) 70.9; ΔH 126.7 - 135.6 = -8.9 kcal/mol

CC(C)c1ncc(N)cn1 + ClCl (chlorine) -> CC(C)Cl + Nc1cnc(Cl)nc1; broken C-C in CC(C)c1ncc(N)cn1 100.9, Cl-Cl in ClCl (chlorine) 57.8; formed C-Cl in CC(C)Cl 85.3, C-Cl in Nc1cnc(Cl)nc1 94.1; ΔH 158.7 - 179.4 = -20.7 kcal/mol

CC(=O)OCNC(=O)c1cccc(C(C)C)c1 + S (hydrogen sulfide) -> CC(=O)OCS + CC(C)c1cccc(C(N)=O)c1; broken C-N in CC(=O)OCNC(=O)c1cccc(C(C)C)c1 97.9, S-H in S (hydrogen sulfide) 90.9; formed C-S in CC(=O)OCS 74.6, N-H in CC(C)c1cccc(C(N)=O)c1 110.4; ΔH 188.8 - 185.0 = 3.8 kcal/mol